One bond to hydrogen stretched or pressed: calculated positions (Å) and forces (meV/Å, ±9); atoms in the order of the SMILES, hydrogens last

molecule                               bond     relaxed length (Å)  length (Å)  force on H, away from its neighbour (meV/Å)  energy above the relaxed shape (meV)
COc1ccc([C@H]2COO2)cc1                 C11–H21  1.083               1.300       -4147                                        552
C=C[C@H](F)OC(=O)C[S@](C)=O            C1–H12   1.080               1.296       -4256                                        565
NCCC(=O)O/N=C\Cc1ccccc1                C13–H27  1.080               1.189       -2801                                        169
Nc1ccc([C@H]2CC[C@@H](C(=O)O)C2=O)cc1  C16–H29  1.082               0.952       6599                                         376
C=C(C)C(CC(F)(F)F)(OC)OC               C13–H26  1.091               1.004       3644                                         144
C=C/C=C(\CC)C(=O)CC                    C3–H14   1.084               1.301       -4144                                        551

COc1ccc([C@H]2COO2)cc1

C1: at (0.883, 3.743, -1.002); force (9, -18, -26)
O2: at (-0.264, 3.040, -0.563); force (17, -20, 4)
C3: at (-0.144, 1.698, -0.405); force (-70, -33, 26)
C4: at (-1.286, 1.042, 0.067); force (-18, 39, 6)
C5: at (-1.264, -0.322, 0.275); force (28, 56, -16)
C6: at (-0.108, -1.066, 0.011); force (223, -194, -59)
C7: at (-0.078, -2.532, 0.262); force (-35, -51, 29)
C8: at (-0.413, -3.082, 1.636); force (-13, 22, -12)
O9: at (-1.313, -4.027, 1.021); force (1, 9, 0)
O10: at (-1.260, -3.221, -0.241); force (-8, -2, 1)
C11: at (1.011, -0.407, -0.475); force (3045, -1910, -777)
C12: at (1.010, 0.972, -0.681); force (212, -63, -47)
H13: at (1.716, 3.605, -0.311); force (12, 2, 11)
H14: at (0.602, 4.789, -1.024); force (-8, 15, -8)
H15: at (1.183, 3.424, -2.001); force (-6, -3, 11)
H16: at (-2.173, 1.627, 0.262); force (14, -12, -4)
H17: at (-2.152, -0.828, 0.628); force (6, -14, -2)
H18: at (0.819, -2.987, -0.162); force (6, 33, -5)
H19: at (-0.953, -2.375, 2.267); force (-2, -9, -4)
H20: at (0.376, -3.581, 2.192); force (15, -6, 5)
H21: at (2.087, -1.084, -0.746); force (-3438, 2150, 869)
H22: at (1.897, 1.455, -1.057); force (7, 11, -4)

C=C[C@H](F)OC(=O)C[S@](C)=O

C1: at (3.568, -0.564, -1.318); force (3134, -2204, 258)
C2: at (3.077, 0.043, -0.242); force (222, -147, 55)
C3: at (1.867, 0.900, -0.313); force (-29, 17, -48)
F4: at (2.163, 2.171, 0.108); force (8, -14, -10)
O5: at (0.907, 0.381, 0.586); force (12, -10, 0)
C6: at (-0.379, 0.727, 0.338); force (-7, -11, 18)
O7: at (-0.728, 1.402, -0.591); force (-8, 17, -22)
C8: at (-1.301, 0.099, 1.341); force (21, -14, 14)
S9: at (-2.105, -1.389, 0.639); force (10, -1, 12)
C10: at (-3.300, -0.511, -0.367); force (-13, -8, -23)
O11: at (-2.851, -1.996, 1.760); force (0, 0, -2)
H12: at (4.625, -1.311, -1.247); force (-3469, 2455, -238)
H13: at (3.099, -0.454, -2.287); force (144, -110, -36)
H14: at (3.535, -0.054, 0.733); force (-12, 6, 16)
H15: at (1.441, 0.971, -1.311); force (0, 4, 6)
H16: at (-0.756, -0.269, 2.205); force (-15, 4, -11)
H17: at (-2.083, 0.793, 1.638); force (0, 5, -2)
H18: at (-3.858, -1.262, -0.920); force (8, 13, 12)
H19: at (-2.779, 0.164, -1.045); force (-5, -3, 4)
H20: at (-3.962, 0.034, 0.303); force (0, 2, -2)

NCCC(=O)O/N=C\Cc1ccccc1

N1: at (4.404, 1.049, 1.423); force (-45, 30, -10)
C2: at (3.803, 0.266, 2.498); force (13, -35, -9)
C3: at (2.481, -0.327, 2.046); force (-4, -25, -10)
C4: at (1.458, 0.747, 1.802); force (7, -18, -4)
O5: at (1.638, 1.922, 1.953); force (5, 36, 6)
O6: at (0.215, 0.373, 1.365); force (-22, -20, -6)
N7: at (0.054, -1.029, 1.234); force (-3, -5, -4)
C8: at (-1.120, -1.305, 0.818); force (19, 33, 7)
C9: at (-2.230, -0.361, 0.468); force (-22, -4, -12)
C10: at (-2.318, -0.197, -1.033); force (0, 6, 24)
C11: at (-3.344, -0.795, -1.760); force (35, 14, 22)
C12: at (-3.404, -0.655, -3.144); force (-54, -12, -136)
C13: at (-2.436, 0.084, -3.811); force (-113, 251, -2577)
C14: at (-1.407, 0.683, -3.091); force (38, 42, -110)
C15: at (-1.347, 0.543, -1.711); force (-19, -15, 15)
H16: at (5.353, 1.299, 1.663); force (21, 4, 3)
H17: at (3.888, 1.914, 1.320); force (23, -27, 1)
H18: at (3.645, 0.837, 3.419); force (-3, 15, 12)
H19: at (4.476, -0.559, 2.734); force (-12, 12, -2)
H20: at (2.610, -0.897, 1.126); force (2, 12, 17)
H21: at (2.079, -1.021, 2.784); force (4, 4, 1)
H22: at (-1.277, -2.369, 0.683); force (0, -12, 0)
H23: at (-2.062, 0.600, 0.948); force (2, -11, -4)
H24: at (-3.165, -0.778, 0.842); force (13, 7, -4)
H25: at (-4.103, -1.366, -1.242); force (-2, 0, -11)
H26: at (-4.209, -1.122, -3.696); force (11, 4, 10)
H27: at (-2.487, 0.204, -4.993); force (117, -281, 2784)
H28: at (-0.653, 1.262, -3.604); force (-6, -5, 8)
H29: at (-0.548, 1.010, -1.149); force (-5, -3, -13)

Nc1ccc([C@H]2CC[C@@H](C(=O)O)C2=O)cc1

N1: at (-0.262, -4.088, 2.691); force (5, 3, -2)
C2: at (-0.177, -3.046, 1.766); force (-3, 140, -10)
C3: at (-0.071, -1.721, 2.197); force (8, -10, 42)
C4: at (-0.049, -0.682, 1.280); force (-8, -1, 0)
C5: at (-0.136, -0.928, -0.091); force (4, -6, -56)
C6: at (-0.139, 0.201, -1.076); force (-14, -10, 14)
C7: at (-1.343, 1.155, -1.038); force (10, 4, -14)
C8: at (-0.873, 2.384, -1.823); force (-24, 19, -21)
C9: at (0.585, 2.552, -1.408); force (37, 3, -23)
C10: at (0.798, 3.582, -0.295); force (-44, 22, 19)
O11: at (-0.019, 4.407, 0.001); force (21, -15, -8)
O12: at (1.992, 3.523, 0.304); force (29, -22, -4)
C13: at (1.030, 1.164, -0.949); force (-59, 28, -20)
O14: at (2.131, 0.921, -0.510); force (55, -13, 23)
C15: at (-0.239, -2.250, -0.512); force (12, 113, 89)
C16: at (-0.263, -3.299, 0.398); force (516, 5991, 2098)
H17: at (0.166, -3.889, 3.580); force (-4, -6, -16)
H18: at (0.032, -4.982, 2.336); force (6, -9, 13)
H19: at (-0.005, -1.507, 3.256); force (-1, 6, 4)
H20: at (0.044, 0.334, 1.645); force (1, -8, -6)
H21: at (-0.064, -0.205, -2.092); force (0, 1, 8)
H22: at (-1.554, 1.430, -0.002); force (5, -5, 5)
H23: at (-2.240, 0.698, -1.450); force (-1, -2, 1)
H24: at (-0.931, 2.187, -2.894); force (1, -1, 11)
H25: at (-1.450, 3.278, -1.602); force (7, -9, 1)
H26: at (1.244, 2.866, -2.222); force (-16, -10, 15)
H27: at (2.444, 2.702, 0.035); force (-10, 18, 5)
H28: at (-0.301, -2.469, -1.571); force (-1, -10, -7)
H29: at (-0.340, -4.196, 0.088); force (-531, -6212, -2161)

C=C(C)C(CC(F)(F)F)(OC)OC

C1: at (2.179, 0.669, 0.372); force (17, 7, -4)
C2: at (0.868, 0.873, 0.475); force (-17, 9, 0)
C3: at (0.291, 2.137, 1.041); force (-4, -9, 0)
C4: at (-0.140, -0.180, 0.047); force (-9, -40, 8)
C5: at (-1.134, 0.334, -1.004); force (45, -12, 11)
C6: at (-0.560, 0.797, -2.317); force (7, -6, -25)
F7: at (0.231, 1.867, -2.191); force (-13, -13, -2)
F8: at (-1.559, 1.149, -3.145); force (13, -2, 11)
F9: at (0.146, -0.148, -2.945); force (-11, 7, 9)
O10: at (-1.003, -0.503, 1.125); force (-6, 15, -27)
C11: at (-0.336, -1.008, 2.272); force (-2, 11, 6)
O12: at (0.575, -1.304, -0.378); force (76, 92, 68)
C13: at (-0.203, -2.416, -0.790); force (1220, -548, 3140)
H14: at (2.875, 1.429, 0.699); force (-3, -1, 1)
H15: at (2.576, -0.243, -0.046); force (1, -8, 0)
H16: at (1.079, 2.752, 1.467); force (10, 4, 3)
H17: at (-0.444, 1.922, 1.817); force (-2, -4, 3)
H18: at (-0.211, 2.724, 0.271); force (-3, 9, -6)
H19: at (-1.853, -0.453, -1.220); force (-14, -11, -3)
H20: at (-1.688, 1.168, -0.582); force (-19, 19, 7)
H21: at (0.314, -0.254, 2.718); force (1, -5, 3)
H22: at (0.262, -1.885, 2.026); force (8, -6, -2)
H23: at (-1.117, -1.280, 2.975); force (-1, -4, 2)
H24: at (0.473, -3.265, -0.805); force (8, -12, 77)
H25: at (-1.017, -2.611, -0.092); force (33, -26, 66)
H26: at (-0.573, -2.281, -1.713); force (-1337, 529, -3349)

C=C/C=C(\CC)C(=O)CC

C1: at (-0.792, 3.402, -1.105); force (-18, 18, 7)
C2: at (-0.981, 2.344, -0.304); force (210, 47, -196)
C3: at (-0.082, 1.207, -0.295); force (2747, 217, -2290)
C4: at (-0.205, 0.105, 0.475); force (230, 22, -197)
C5: at (-1.322, -0.114, 1.456); force (-60, 38, -34)
C6: at (-2.473, -0.906, 0.835); force (21, -5, -4)
C7: at (0.766, -1.018, 0.341); force (28, -39, 1)
O8: at (0.618, -2.025, 1.011); force (-7, 19, 0)
C9: at (1.925, -0.906, -0.630); force (39, -46, -20)
C10: at (2.815, -2.135, -0.612); force (0, -15, 31)
H11: at (-1.474, 4.238, -1.105); force (-5, 0, 6)
H12: at (0.054, 3.446, -1.779); force (-11, -14, 14)
H13: at (-1.839, 2.326, 0.356); force (8, -36, 16)
H14: at (0.915, 1.286, -1.127); force (-3201, -183, 2627)
H15: at (-0.927, -0.668, 2.305); force (24, -13, 17)
H16: at (-1.686, 0.842, 1.829); force (-2, 4, 10)
H17: at (-2.119, -1.874, 0.483); force (-1, 4, 0)
H18: at (-2.900, -0.369, -0.012); force (-4, 7, -8)
H19: at (-3.263, -1.079, 1.564); force (-5, 2, 12)
H20: at (1.520, -0.738, -1.631); force (15, -14, 20)
H21: at (2.497, -0.009, -0.383); force (4, -16, -1)
H22: at (3.228, -2.299, 0.382); force (-5, -4, -10)
H23: at (2.253, -3.026, -0.881); force (5, 4, 1)
H24: at (3.639, -2.016, -1.314); force (-10, 3, -2)